**Geometry and vibrations, computed (gas phase, Å, at the energy minimum)**

C[C@H]1Cc2snc(C#Cc3nnnn3[P@](C)CCl)c21, C11H11ClN5PS

Vibrational wavenumbers, cm⁻¹: 9, 16, 28, 51, 69, 76, 92, 103, 134, 154, 181, 196, 208, 228, 251, 265, 274, 291, 323, 366, 397, 410, 463, 466, 496, 536, 559, 610, 657, 696, 708, 714, 716, 734, 742, 784, 792, 812, 835, 881, 902, 905, 944, 999, 1033, 1067, 1072, 1100, 1113, 1128, 1142, 1180, 1192, 1216, 1216, 1222, 1255, 1297, 1327, 1350, 1361, 1399, 1416, 1438, 1455, 1464, 1474, 1475, 1500, 1506, 1525, 1562, 2305, 3032, 3046, 3072, 3076, 3085, 3113, 3115, 3137, 3140, 3150, 3160
Zero-point energy: 556.2 kJ/mol
Entropy at 298.15 K (vibrations below 60 cm^-1 counted as 60): 602.3 J/(mol K)
Rotational constants (GHz): 0.420, 0.154, 0.119

30
C[C@H]1Cc2snc(C#Cc3nnnn3[P@](C)CCl)c21
C 1.21 -1.11 -1.50
P -1.65 0.44 -1.53
C -3.28 -0.24 -1.97
C 1.17 0.56 2.70
H 1.52 -0.22 4.79
H -0.78 0.96 3.53
C 2.39 -1.25 0.85
H 2.67 1.06 4.33
N 3.41 -2.07 1.09
H -2.20 2.02 -3.35
C -0.31 0.26 2.84
H -0.46 -0.75 3.22
H -0.80 2.57 -2.38
N 0.87 -1.37 -3.91
N -0.70 -0.33 -2.80
H -0.81 0.34 1.87
N -1.06 -0.37 -4.11
C -1.78 2.08 -2.35
H -4.03 0.29 -1.38
C 1.78 -1.20 -0.44
H -3.49 -0.13 -3.03
Cl -2.86 3.08 -1.34
H -3.31 -1.29 -1.69
C 0.50 -0.96 -2.71
C 2.06 0.23 3.96
C 2.01 -0.48 1.97
N -0.13 -0.98 -4.74
H 1.33 1.57 2.34
S 3.93 -1.94 2.65
C 2.78 -0.76 3.06

CSc1cc(C(=O)O)[nH]n1, C5H6N2O2S

Vibrational wavenumbers, cm⁻¹: 46, 82, 121, 134, 180, 207, 292, 312, 404, 505, 535, 555, 581, 658, 685, 712, 742, 784, 831, 973, 984, 999, 1028, 1107, 1162, 1202, 1276, 1347, 1362, 1413, 1430, 1467, 1486, 1505, 1596, 1797, 3061, 3161, 3161, 3282, 3667, 3776
Zero-point energy: 302.7 kJ/mol
Entropy at 298.15 K (vibrations below 60 cm^-1 counted as 60): 411.0 J/(mol K)
Rotational constants (GHz): 3.770, 0.564, 0.492

16
CSc1cc(C(=O)O)[nH]n1
C -0.40 -1.31 -0.07
O 0.06 -3.62 -0.05
C -0.17 0.88 -0.00
C 1.18 3.22 0.19
H 1.61 2.88 1.13
H 1.68 -1.57 0.16
H 1.09 4.30 0.20
H -2.19 -3.88 -0.33
C -0.75 -2.73 -0.13
H 1.81 2.90 -0.63
O -2.06 -2.92 -0.29
N 0.90 -0.95 0.08
H -2.20 -0.05 -0.25
S -0.49 2.59 -0.00
N 1.06 0.38 0.13
C -1.13 -0.14 -0.13

O=C(O)[C@]12CCCC[C@@H]1CCC2, C10H16O2

Vibrational wavenumbers, cm⁻¹: 49, 115, 136, 183, 206, 254, 300, 312, 355, 416, 431, 468, 515, 568, 576, 618, 641, 714, 775, 807, 821, 850, 859, 887, 914, 943, 946, 960, 1020, 1040, 1075, 1089, 1102, 1113, 1130, 1142, 1162, 1192, 1216, 1237, 1259, 1262, 1289, 1301, 1310, 1326, 1334, 1348, 1364, 1371, 1374, 1386, 1397, 1411, 1488, 1494, 1495, 1497, 1503, 1510, 1519, 1799, 2977, 3014, 3020, 3032, 3043, 3046, 3062, 3070, 3076, 3078, 3095, 3101, 3103, 3112, 3127, 3767
Zero-point energy: 657.3 kJ/mol
Entropy at 298.15 K (vibrations below 60 cm^-1 counted as 60): 418.0 J/(mol K)
Rotational constants (GHz): 1.228, 0.996, 0.797

28
O=C(O)[C@]12CCCC[C@@H]1CCC2
C -0.33 -1.41 -1.60
H 0.57 0.92 3.16
H 1.59 1.11 1.75
H -0.75 -2.42 -1.68
H -1.72 1.68 -1.43
H -1.42 0.55 1.70
H 1.96 -1.08 0.17
H 0.10 -1.42 2.58
C 0.81 1.25 -0.80
O 1.71 0.76 -1.44
H 1.84 -1.16 2.65
H 1.46 2.97 -1.13
C 1.05 -1.45 0.65
C -0.52 1.02 1.30
C -0.35 0.53 -0.14
C -0.16 -1.00 -0.14
C -1.27 -0.34 -2.21
C 0.94 -0.92 2.08
H 1.11 -2.54 0.66
H -0.78 0.17 -3.04
H -2.19 -0.77 -2.60
C 0.70 0.60 2.13
H -2.45 0.37 -0.51
H -1.05 -1.36 0.40
C -1.56 0.67 -1.08
H -0.66 2.10 1.33
H 0.63 -1.41 -2.11
O 0.72 2.59 -0.64

CC[C@H]1C[C@H](C=O)N(B(O)O)[C@H]1NC(=O)[C@@H]1CCNC1, C12H22BN3O4

Vibrational wavenumbers, cm⁻¹: 10, 28, 35, 54, 57, 80, 97, 98, 130, 141, 144, 180, 193, 203, 232, 242, 272, 297, 319, 335, 356, 371, 416, 441, 496, 505, 515, 542, 600, 610, 626, 657, 666, 679, 750, 761, 785, 791, 822, 850, 860, 882, 889, 911, 936, 952, 961, 973, 988, 1000, 1005, 1018, 1035, 1046, 1060, 1070, 1092, 1117, 1117, 1133, 1160, 1164, 1179, 1182, 1196, 1219, 1222, 1238, 1265, 1283, 1289, 1302, 1311, 1328, 1331, 1344, 1352, 1357, 1367, 1369, 1384, 1404, 1415, 1420, 1425, 1439, 1467, 1486, 1493, 1493, 1497, 1500, 1509, 1515, 1515, 1556, 1696, 1773, 2973, 3025, 3032, 3038, 3042, 3046, 3047, 3052, 3060, 3068, 3071, 3108, 3111, 3112, 3120, 3126, 3128, 3131, 3508, 3606, 3632, 3880
Zero-point energy: 943.8 kJ/mol
Entropy at 298.15 K (vibrations below 60 cm^-1 counted as 60): 616.2 J/(mol K)
Rotational constants (GHz): 0.547, 0.215, 0.172

42
CC[C@H]1C[C@H](C=O)N(B(O)O)[C@H]1NC(=O)[C@@H]1CCNC1
C 0.53 3.34 -1.75
C 0.64 2.49 -0.46
N 0.43 0.10 -0.08
C -0.04 3.38 0.61
O -2.69 -1.24 2.74
H -2.08 -3.67 2.01
H -1.48 4.99 0.19
H -0.17 -2.09 3.00
O -2.83 0.09 0.79
O -0.45 -4.85 1.97
H 0.24 -3.21 -0.53
C 1.13 -2.58 1.30
H 1.29 0.21 0.43
H 1.68 2.28 -0.21
H 1.82 -1.82 1.67
H 0.65 3.64 1.41
C -0.99 -3.77 1.99
H 0.96 -0.98 -2.64
H 0.98 -2.72 -2.91
C -0.53 4.62 -0.17
B -2.17 -0.85 1.53
H 1.43 3.95 -1.86
H 0.42 2.74 -2.65
N -0.62 4.22 -1.57
H -2.39 0.40 -0.01
C -0.23 -1.20 -0.09
H -3.50 -0.77 2.93
C 1.98 -2.12 -1.09
H 2.62 -3.00 -1.03
C -0.13 1.21 -0.61
C 0.79 -2.34 -0.17
H 2.58 -1.28 -0.74
O -1.23 1.18 -1.17
H -0.90 -1.17 -0.95
C 1.57 -1.88 -2.54
H -1.45 3.66 -1.69
H 0.20 5.42 -0.08
H 1.56 -3.56 1.48
N -0.95 -1.47 1.13
H 2.44 -1.77 -3.19
C -0.23 -2.44 1.97
H -0.88 2.85 1.06

CC[C@H]1C[C@H](C=O)N(B(O)O)[C@@H]1NC(=O)[C@H]1CCNC1, C12H22BN3O4

Vibrational wavenumbers, cm⁻¹: 5, 31, 42, 52, 71, 77, 101, 116, 122, 141, 147, 180, 187, 219, 246, 247, 276, 285, 304, 319, 339, 404, 418, 433, 490, 502, 562, 576, 593, 605, 623, 664, 675, 736, 748, 765, 792, 795, 835, 853, 860, 887, 913, 922, 938, 948, 961, 969, 984, 994, 1008, 1013, 1024, 1048, 1052, 1089, 1096, 1104, 1120, 1132, 1151, 1161, 1184, 1192, 1211, 1220, 1232, 1247, 1262, 1269, 1290, 1299, 1313, 1326, 1329, 1343, 1350, 1368, 1374, 1380, 1396, 1404, 1412, 1423, 1428, 1437, 1477, 1489, 1492, 1494, 1497, 1498, 1509, 1513, 1515, 1560, 1689, 1773, 2931, 3022, 3035, 3036, 3046, 3047, 3052, 3065, 3066, 3078, 3088, 3097, 3106, 3110, 3113, 3119, 3120, 3127, 3504, 3584, 3609, 3884
Zero-point energy: 944.9 kJ/mol
Entropy at 298.15 K (vibrations below 60 cm^-1 counted as 60): 612.0 J/(mol K)
Rotational constants (GHz): 0.480, 0.238, 0.200

42
CC[C@H]1C[C@H](C=O)N(B(O)O)[C@@H]1NC(=O)[C@H]1CCNC1
H 0.31 2.23 -0.75
O 1.62 1.17 -0.01
O -2.30 -1.74 -1.30
C -0.06 -0.60 3.46
C -1.83 -0.45 1.64
H 0.15 -0.41 4.51
H -3.58 0.82 1.81
C -3.17 0.24 -0.22
C 2.20 -0.91 -1.03
H -0.43 1.17 1.16
C -3.27 -0.08 1.28
H 1.77 -1.92 -1.06
N 4.38 0.12 -1.04
H -3.98 -0.88 1.51
H 0.68 -0.04 2.87
H 4.04 1.02 -0.71
B -1.60 1.96 -1.22
H 4.55 -0.86 -2.86
H -1.62 0.88 3.30
O -0.40 2.59 -1.29
C 3.99 -0.03 -2.44
H 1.89 0.55 -2.62
C 2.48 -0.36 -2.45
C -3.26 -1.07 -0.99
H -0.26 -1.32 -0.40
H 4.07 -1.87 -0.52
C 1.28 0.02 -0.28
N -1.89 0.89 -0.32
N 0.07 -0.48 0.06
H -4.28 -1.42 -1.20
C -0.96 0.36 0.66
H 4.23 0.87 -3.00
O -2.63 2.36 -2.05
H -2.34 3.08 -2.61
H -2.19 -0.72 3.74
H 2.21 -1.08 -3.22
C -1.48 -0.19 3.10
H -1.67 -1.51 1.43
H 0.10 -1.66 3.27
H -3.97 0.90 -0.57
C 3.60 -0.90 -0.36
H 3.55 -0.71 0.71